Calculated geometry and vibrations (isolated molecules, Å, at the energy minimum):

F[C@H]1C[C@](Cl)(C(F)(F)F)CO1, C5H5ClF4O

Vibrational wavenumbers, cm⁻¹: 36, 82, 130, 183, 215, 274, 295, 349, 402, 418, 452, 525, 566, 585, 679, 778, 805, 838, 894, 986, 1011, 1019, 1064, 1104, 1138, 1177, 1208, 1231, 1242, 1258, 1329, 1359, 1376, 1385, 1415, 1479, 1522, 3089, 3099, 3147, 3157, 3171
Zero-point energy: 278 kJ/mol
Entropy at 298.15 K (vibrations below 60 cm^-1 counted as 60): 409.6 J/(mol K)
Rotational constants (GHz): 1.472, 0.801, 0.666

16
F[C@H]1C[C@](Cl)(C(F)(F)F)CO1
F -2.359 0.457 -1.435
F 2.330 -1.156 0.538
H 0.079 -2.020 -0.748
H 0.433 1.451 0.980
C 0.891 0.706 0.334
C -0.407 -1.295 -0.098
C -1.430 0.957 -0.625
F -1.207 2.221 -0.981
C 1.283 -0.501 1.167
H -1.462 -1.531 0.001
H 1.735 1.147 -0.184
H 1.595 -0.297 2.186
C -0.151 0.129 -0.637
O 0.173 -1.318 1.201
Cl 0.439 0.079 -2.312
F -1.942 0.972 0.612

F[C@H]1C[C@H](/N=N/[C@@H]2NCCCO2)CCCO1, C10H18FN3O2

Vibrational wavenumbers, cm⁻¹: 17, 38, 45, 79, 102, 126, 188, 218, 248, 257, 274, 321, 346, 360, 379, 428, 467, 482, 495, 522, 602, 609, 621, 686, 738, 798, 822, 852, 873, 874, 893, 904, 948, 960, 963, 979, 997, 1016, 1037, 1054, 1061, 1095, 1104, 1112, 1148, 1160, 1168, 1197, 1209, 1232, 1245, 1267, 1273, 1278, 1313, 1320, 1334, 1336, 1367, 1369, 1373, 1376, 1381, 1390, 1398, 1406, 1408, 1414, 1442, 1478, 1488, 1491, 1497, 1503, 1506, 1512, 1530, 1623, 2988, 3024, 3030, 3040, 3042, 3044, 3061, 3063, 3066, 3088, 3093, 3105, 3107, 3111, 3119, 3126, 3130, 3521
Zero-point energy: 773 kJ/mol
Entropy at 298.15 K (vibrations below 60 cm^-1 counted as 60): 507.2 J/(mol K)
Rotational constants (GHz): 1.072, 0.248, 0.227

34
F[C@H]1C[C@H](/N=N/[C@@H]2NCCCO2)CCCO1
O 0.519 0.883 3.150
C 1.268 -1.479 3.136
N 0.536 -0.116 -0.281
H 2.622 1.205 0.581
H 0.090 -0.439 -3.337
H 2.307 -1.805 3.053
N -0.674 1.116 -2.228
H 0.514 -2.422 1.349
H 2.208 -1.237 0.278
H -3.673 0.711 -3.817
H 0.751 -2.240 3.720
H 0.619 -0.234 4.800
H 2.192 0.226 4.166
F 2.099 2.457 2.781
H -3.226 -1.637 -2.928
H 0.559 2.066 1.568
C 1.460 -0.598 0.752
H -1.347 1.413 -4.168
H -2.037 -1.104 -4.129
H -0.942 1.297 -1.268
H -0.361 -0.980 1.826
C -0.342 -0.266 -2.346
C -2.440 -0.912 -3.126
N 0.652 -0.722 -1.352
C 1.199 -0.131 3.888
H -2.040 2.499 -2.973
H 2.972 0.257 2.011
H -3.431 0.662 -2.066
C 0.635 -1.417 1.751
C 2.164 0.606 1.368
C 1.265 1.513 2.181
O -1.427 -1.154 -2.157
C -1.751 1.465 -3.153
C -2.941 0.518 -3.031

F[C@H]1C[C@@H](/N=N/[C@H]2NCCCO2)CCCO1, C10H18FN3O2

Vibrational wavenumbers, cm⁻¹: 15, 52, 54, 74, 101, 122, 186, 198, 246, 252, 282, 326, 348, 372, 378, 421, 467, 479, 492, 530, 553, 580, 614, 638, 685, 809, 822, 870, 871, 896, 904, 914, 932, 951, 960, 996, 1018, 1032, 1047, 1062, 1081, 1096, 1113, 1116, 1138, 1151, 1172, 1213, 1214, 1231, 1245, 1262, 1276, 1294, 1301, 1315, 1320, 1339, 1368, 1372, 1378, 1378, 1393, 1396, 1402, 1410, 1410, 1415, 1438, 1479, 1481, 1491, 1493, 1502, 1504, 1513, 1524, 1625, 2989, 3019, 3032, 3037, 3038, 3041, 3042, 3050, 3062, 3080, 3092, 3093, 3098, 3108, 3114, 3118, 3119, 3503
Zero-point energy: 772 kJ/mol
Entropy at 298.15 K (vibrations below 60 cm^-1 counted as 60): 510.5 J/(mol K)
Rotational constants (GHz): 1.337, 0.201, 0.181

34
F[C@H]1C[C@@H](/N=N/[C@H]2NCCCO2)CCCO1
C 0.014 1.364 0.507
H 1.081 0.773 2.265
N -0.109 -3.072 0.316
H 0.298 4.983 2.363
C 0.032 2.434 -0.582
H 0.532 -3.352 -2.837
H -0.215 2.658 3.085
C 0.033 -2.032 -0.655
C 0.383 4.133 1.689
H -1.053 -3.025 0.685
C 0.134 -4.381 -0.292
C -0.502 -3.383 -2.472
N -0.408 -0.787 -0.026
H -1.168 -3.415 -3.330
C 0.666 2.868 2.476
C 1.013 1.653 1.624
O -0.883 4.042 1.033
H -0.069 -5.152 0.448
F -0.476 4.654 -1.106
H -1.913 3.402 -0.515
C -0.873 3.612 -0.271
O -0.797 -2.171 -1.788
H -1.752 -4.666 -1.296
H 1.996 1.787 1.164
H -0.304 2.006 -1.526
H 1.198 -4.438 -0.536
N 0.441 0.106 -0.124
H 1.492 3.062 3.164
H 1.080 -1.969 -0.971
H 1.172 4.357 0.969
H 1.049 2.792 -0.741
H -0.400 -5.496 -2.076
C -0.695 -4.582 -1.557
H -0.995 1.234 0.909

F[C@H]1C[C@@H](/N=N/c2ccncn2)C[C@@H]2CCC[C@@H]2O1, C13H17FN4O

Vibrational wavenumbers, cm⁻¹: 19, 31, 40, 70, 96, 129, 136, 184, 198, 246, 271, 282, 322, 347, 379, 382, 403, 442, 488, 532, 554, 572, 578, 606, 634, 662, 684, 698, 781, 796, 848, 854, 872, 890, 895, 924, 941, 948, 979, 982, 1004, 1007, 1020, 1029, 1031, 1045, 1053, 1086, 1087, 1114, 1150, 1177, 1182, 1185, 1203, 1210, 1222, 1244, 1253, 1266, 1269, 1298, 1310, 1324, 1327, 1336, 1349, 1356, 1361, 1370, 1382, 1391, 1407, 1410, 1418, 1431, 1483, 1493, 1497, 1499, 1499, 1514, 1583, 1614, 1617, 3028, 3038, 3041, 3042, 3052, 3053, 3060, 3065, 3095, 3096, 3100, 3110, 3118, 3122, 3183, 3197, 3232
Zero-point energy: 786 kJ/mol
Entropy at 298.15 K (vibrations below 60 cm^-1 counted as 60): 532.4 J/(mol K)
Rotational constants (GHz): 0.770, 0.171, 0.149

36
F[C@H]1C[C@@H](/N=N/c2ccncn2)C[C@@H]2CCC[C@@H]2O1
H -0.329 -1.449 2.392
C -0.313 1.312 0.257
H -2.043 0.172 3.059
C -0.752 -0.821 1.609
N 1.370 -0.390 0.606
H -2.778 -0.788 -0.286
H -0.822 2.099 0.814
H -0.910 -1.459 0.738
H -4.654 0.528 -0.929
H -1.654 2.762 -1.423
F -2.904 -1.437 2.251
C 5.369 -2.275 0.927
C -1.273 0.737 -0.774
C -3.711 1.069 -0.879
H -3.881 1.996 -0.328
C -3.089 1.382 -2.235
C -2.097 -0.314 2.086
H -3.613 2.170 -2.772
C -2.628 0.283 -0.147
H 0.531 1.781 -0.254
C -1.659 1.758 -1.855
H 6.040 -2.805 1.589
O -2.722 0.580 1.248
C 0.236 0.286 1.251
C 3.493 -1.058 0.676
H -0.965 1.756 -2.694
N 5.685 -2.274 -0.366
C 4.842 -1.615 -1.167
N 4.319 -1.686 1.501
N 2.385 -0.415 1.323
H 5.091 -1.601 -2.220
H -0.805 -0.128 -1.251
H 3.023 -0.453 -1.340
H -3.087 0.492 -2.868
C 3.707 -0.980 -0.695
H 0.597 0.783 2.155